Computed conformers (isolated molecules, atoms numbered as in the SMILES, hydrogens last, machine-learned potential, ±0.4 kJ/mol)

**Cc1cccc(CO)c1**

conformer: shape, relative energy (kJ/mol)
1: C5-C6-C7-O8 131°; C6-C7-O8-H18 -53°, 0.00
2: C5-C6-C7-O8 -151°; C6-C7-O8-H18 -171°, 4.46
3: C5-C6-C7-O8 26°; C6-C7-O8-H18 -174°, 4.70

**Cc1cccc(O)c1**

1: C5-C6-O7-H15 -1°, 0.00
2: C5-C6-O7-H15 -180°, 0.23

**Cc1cccc(P(C)C)c1**

1: C5-C6-P7-C8 51°, 0.00
2: C5-C6-P7-C8 -130°, 0.18
3: C5-C6-P7-C8 38°, 2.09

**Cc1cccc(S)c1**

1: C5-C6-S7-H15 2°, 0.00
2: C5-C6-S7-H15 179°, 0.11

**ClCc1cccc(-c2ccco2)c1**

1: Cl1-C2-C3-C4 85°; C6-C7-C8-C9 -3°, 0.00
2: Cl1-C2-C3-C4 94°; C6-C7-C8-C9 -175°, 0.10

**FC(F)(F)Oc1cccc(-c2ccco2)c1**

1: F1-C2-O5-C6 61°; C2-O5-C6-C7 -179°; C9-C10-C11-C12 178°, 0.00
2: F1-C2-O5-C6 61°; C2-O5-C6-C7 -1°; C9-C10-C11-C12 1°, 0.06
3: F1-C2-O5-C6 179°; C2-O5-C6-C7 1°; C9-C10-C11-C12 180°, 0.36
4: F1-C2-O5-C6 50°; C2-O5-C6-C7 27°; C9-C10-C11-C12 1°, 0.50